Calculated proton affinities (gas phase, 298.15 K, machine-learned potential, ±0.5 kcal/mol)

**CC(C)C1CN(C(C)C)CCO1**

{"ion_formed": "CC(C)C1C[NH+](C(C)C)CCO1", "atom": "N", "proton_affinity_kcal_per_mol": 232.8}
{"ion_formed": "CC(C)C1CN(C(C)C)CC[OH+]1", "atom": "O", "proton_affinity_kcal_per_mol": 203.0}

**CC(=O)NC(C)(C)CCl**

{"ion_formed": "CC(=[OH+])NC(C)(C)CCl", "atom": "O", "proton_affinity_kcal_per_mol": 214.2}

**CP(C)C1C=CCC1**

{"ion_formed": "C[PH+](C)C1C=CCC1", "atom": "P", "proton_affinity_kcal_per_mol": 232.5}

**C#Cc1cccc(CCO)c1**

{"ion_formed": "C#Cc1cccc(CC[OH2+])c1", "atom": "O", "proton_affinity_kcal_per_mol": 193.1}